Effects of one substituent (computed, gas phase, 298.15 K, ±0.03 eV):

Bond dissociation enthalpy

| substituent | molecule | product | bond dissociation enthalpy (eV) |
| --- | --- | --- | --- |
| 4-methoxyphenyl | COc1ccc(C(O)C(=O)C[Si](C)(C)C)cc1 | COc1ccc([C](O)C(=O)C[Si](C)(C)C)cc1 + [H] | 3.323 |
| 4-fluorophenyl | C[Si](C)(C)CC(=O)C(O)c1ccc(F)cc1 | C[Si](C)(C)CC(=O)[C](O)c1ccc(F)cc1 + [H] | 3.326 |
| carboxy | C[Si](C)(C)CC(=O)C(O)C(=O)O | C[Si](C)(C)CC(=O)[C](O)C(=O)O + [H] | 3.330 |
| 4-cyanophenyl | C[Si](C)(C)CC(=O)C(O)c1ccc(C#N)cc1 | C[Si](C)(C)CC(=O)[C](O)c1ccc(C#N)cc1 + [H] | 3.352 |
| H | C[Si](C)(C)CC(=O)CO | C[Si](C)(C)CC(=O)[CH]O + [H] | 3.544 |
| methylsulfonyl | C[Si](C)(C)CC(=O)C(O)S(C)(=O)=O | C[Si](C)(C)CC(=O)[C](O)S(C)(=O)=O + [H] | 3.748 |

| substituent | molecule | product | bond dissociation enthalpy (eV) |
| --- | --- | --- | --- |
| acetyl | CC(=O)Cc1cccc(C(N)=O)c1 | [CH2]C(C)=O + NC(=O)c1c[c]ccc1 | 4.231 |
| trifluoromethoxy | NC(=O)c1cccc(COC(F)(F)F)c1 | NC(=O)c1c[c]ccc1 + [CH2]OC(F)(F)F | 4.454 |
| H | Cc1cccc(C(N)=O)c1 | [CH3] + NC(=O)c1c[c]ccc1 | 4.490 |
| fluoromethyl | NC(=O)c1cccc(CCF)c1 | NC(=O)c1c[c]ccc1 + [CH2]CF | 4.514 |
| hydroxymethyl | NC(=O)c1cccc(CCO)c1 | NC(=O)c1c[c]ccc1 + [CH2]CO | 4.526 |
| methoxymethyl | COCCc1cccc(C(N)=O)c1 | [CH2]COC + NC(=O)c1c[c]ccc1 | 4.527 |
| aminomethyl | NCCc1cccc(C(N)=O)c1 | [CH2]CN + NC(=O)c1c[c]ccc1 | 4.527 |
| trifluoromethyl | NC(=O)c1cccc(CC(F)(F)F)c1 | NC(=O)c1c[c]ccc1 + [CH2]C(F)(F)F | 4.584 |

Proton affinity

| substituent | molecule | product | proton affinity (eV) |
| --- | --- | --- | --- |
| cyano | N#CCOO | N#CC[OH+]O | 6.769 |
| fluoro | OOCF | O[OH+]CF | 6.916 |
| trifluoromethyl | OOCC(F)(F)F | O[OH+]CC(F)(F)F | 6.986 |
| chloro | OOCCl | O[OH+]CCl | 7.072 |
| bromo | OOCBr | O[OH+]CBr | 7.111 |
| trifluoromethoxy | OOCOC(F)(F)F | O[OH+]COC(F)(F)F | 7.138 |
| difluoromethyl | OOCC(F)F | O[OH+]CC(F)F | 7.269 |
| formyl | O=CCOO | O=CC[OH+]O | 7.318 |
| carboxy | O=C(O)COO | O=C(O)C[OH+]O | 7.357 |
| cyanomethyl | N#CCCOO | N#CCC[OH+]O | 7.423 |
| H | methyl hydroperoxide, COO | C[OH+]O | 7.488 |
| mercapto | OOCS | O[OH+]CS | 7.510 |
| ethynyl | C#CCOO | C#CC[OH+]O | 7.516 |
| hydroxy | OCOO | OC[OH+]O | 7.598 |
| fluoromethyl | OOCCF | O[OH+]CCF | 7.606 |
| 4-cyanophenyl | N#Cc1ccc(COO)cc1 | N#Cc1ccc(C[OH+]O)cc1 | 7.653 |
| silyl | OOC[SiH3] | O[OH+]C[SiH3] | 7.661 |
| 4-pyridyl | OOCc1ccncc1 | O[OH+]Cc1ccncc1 | 7.684 |
| chloromethyl | OOCCCl | O[OH+]CCCl | 7.727 |
| methyl | CCOO | CC[OH+]O | 7.743 |
| 4-(trifluoromethyl)phenyl | OOCc1ccc(C(F)(F)F)cc1 | O[OH+]Cc1ccc(C(F)(F)F)cc1 | 7.754 |
| propynyl | CC#CCOO | CC#CC[OH+]O | 7.796 |
| vinyl | C=CCOO | C=CC[OH+]O | 7.820 |
| ethyl | CCCOO | CCC[OH+]O | 7.835 |
| isopropenyl | C=C(C)COO | C=C(C)C[OH+]O | 7.879 |
| isopropyl | CC(C)COO | CC(C)C[OH+]O | 7.888 |
| 4-chlorophenyl | OOCc1ccc(Cl)cc1 | O[OH+]Cc1ccc(Cl)cc1 | 7.916 |
| dimethylphosphino | CP(C)COO | CP(C)C[OH+]O | 7.925 |
| 4-fluorophenyl | OOCc1ccc(F)cc1 | O[OH+]Cc1ccc(F)cc1 | 7.932 |
| propargyl | C#CCCOO | C#CCC[OH+]O | 7.942 |
| cyclobutyl | OOCC1CCC1 | O[OH+]CC1CCC1 | 7.944 |
| tert-butyl | CC(C)(C)COO | CC(C)(C)C[OH+]O | 7.950 |
| cyclopropyl | OOCC1CC1 | O[OH+]CC1CC1 | 7.993 |
| phenyl | OOCc1ccccc1 | O[OH+]Cc1ccccc1 | 8.023 |
| trimethylsilyl | C[Si](C)(C)COO | C[Si](C)(C)C[OH+]O | 8.043 |
| hydroxymethyl | OCCOO | OCC[OH+]O | 8.072 |
| allyl | C=CCCOO | C=CCC[OH+]O | 8.085 |
| dihydroxyboryl | OOCB(O)O | O[OH+]CB(O)O | 8.110 |
| 4-methylphenyl | Cc1ccc(COO)cc1 | Cc1ccc(C[OH+]O)cc1 | 8.133 |
| benzyl | OOCCc1ccccc1 | O[OH+]CCc1ccccc1 | 8.203 |